Calculated bond strengths (gas phase, 298.15 K, ±2 kJ/mol)

C=C(C)C(O)C(=O)CCC(=O)O:

bond: radicals formed; bond dissociation enthalpy (kJ/mol)
- C-C: C=C(C)[CH]O + O=[C]CCC(=O)O; 294
- C-H: C=C(C)[C](O)C(=O)CCC(=O)O + [H]; 317
- C-O: C=C(C)[CH]C(=O)CCC(=O)O + [OH]; 336
- C-C: C=[C]C + O=C(O)CCC(=O)[CH]O; 340
- C-C: [CH2]C(=O)C(O)C(=C)C + [CH2]C(=O)O; 342
- C-C: C=C(C)C(O)[C]=O + [CH2]CC(=O)O; 373
- C-H: [CH2]C(=C)C(O)C(=O)CCC(=O)O + [H]; 373
- C-C: [CH2]CC(=O)C(O)C(=C)C + O=[C]O; 395
- C-H: C=C(C)C(O)C(=O)[CH]CC(=O)O + [H]; 397
- C-H: C=C(C)C(O)C(=O)C[CH]C(=O)O + [H]; 405
- C-C: C=[C]C(O)C(=O)CCC(=O)O + [CH3]; 425
- O-H: C=C(C)C([O])C(=O)CCC(=O)O + [H]; 454
- C-O: C=C(C)C(O)C(=O)CC[C]=O + [OH]; 462
- O-H: C=C(C)C(O)C(=O)CCC([O])=O + [H]; 464
- C-H: [CH]=C(C)C(O)C(=O)CCC(=O)O + [H]; 470

CS(=O)(=O)C(Cl)Cl:

- C-S: C[S](=O)=O + Cl[CH]Cl; 253
- C-S: [CH3] + O=[S](=O)C(Cl)Cl; 312
- C-Cl: CS(=O)(=O)[CH]Cl + [Cl]; 318
- C-H: CS(=O)(=O)[C](Cl)Cl + [H]; 395
- C-H: [CH2]S(=O)(=O)C(Cl)Cl + [H]; 440

CCCC(C(=O)O)[Si](C)(C)C:

- C-C: [CH2]CC + C[Si](C)(C)[CH]C(=O)O; 351
- C-Si: CCC[CH]C(=O)O + C[Si](C)C; 357
- C-C: [CH2]C + [CH2]C(C(=O)O)[Si](C)(C)C; 363
- C-C: [CH3] + [CH2]CC(C(=O)O)[Si](C)(C)C; 377
- C-C: CCC[CH][Si](C)(C)C + O=[C]O; 388
- C-H: CCC[C](C(=O)O)[Si](C)(C)C + [H]; 390
- C-Si: CCCC(C(=O)O)[Si](C)C + [CH3]; 392
- C-H: CC[CH]C(C(=O)O)[Si](C)(C)C + [H]; 412
- C-H: C[CH]CC(C(=O)O)[Si](C)(C)C + [H]; 416
- C-H: [CH2]CCC(C(=O)O)[Si](C)(C)C + [H]; 425
- C-H: [CH2][Si](C)(C)C(CCC)C(=O)O + [H]; 425
- O-H: CCCC(C([O])=O)[Si](C)(C)C + [H]; 454
- C-O: CCCC([C]=O)[Si](C)(C)C + [OH]; 456

COC(=O)COC(=O)CC(N)=O:

- C-C: [CH2]C(=O)OCC(=O)OC + N[C]=O; 357
- C-O: [CH2]C(=O)OC + NC(=O)CC([O])=O; 362
- C-O: [CH3] + NC(=O)CC(=O)OCC([O])=O; 383
- C-C: CO[C]=O + [CH2]OC(=O)CC(N)=O; 387
- C-C: COC(=O)CO[C]=O + [CH2]C(N)=O; 391
- C-H: COC(=O)COC(=O)[CH]C(N)=O + [H]; 395
- C-H: COC(=O)[CH]OC(=O)CC(N)=O + [H]; 403
- C-H: [CH2]OC(=O)COC(=O)CC(N)=O + [H]; 421
- C-O: C[O] + NC(=O)CC(=O)OC[C]=O; 427
- C-N: COC(=O)COC(=O)C[C]=O + [NH2]; 431
- C-O: COC(=O)C[O] + NC(=O)C[C]=O; 436
- N-H: COC(=O)COC(=O)CC([NH])=O + [H]; 484

C#CCC1CCC(B(O)O)C1:

- C-C: C#C[CH2] + OB(O)C1C[CH]CC1; 316
- C-H: C#CCC1CC[C](B(O)O)C1 + [H]; 367
- C-H: C#C[CH]C1CCC(B(O)O)C1 + [H]; 374
- C-H: C#CCC1C[CH]C(B(O)O)C1 + [H]; 399
- C-H: C#CCC1[CH]C(B(O)O)CC1 + [H]; 400
- C-H: C#CC[C]1CCC(B(O)O)C1 + [H]; 403
- C-H: C#CCC1[CH]CC(B(O)O)C1 + [H]; 406
- C-B: C#CCC1C[CH]CC1 + O[B]O; 408
- O-H: C#CCC1CCC(B([O])O)C1 + [H]; 472
- C-C: [C]#C + [CH2]C1CCC(B(O)O)C1; 525
- C-H: [C]#CCC1CCC(B(O)O)C1 + [H]; 558
- B-O: C#CCC1CCC([B]O)C1 + [OH]; 630

CCCNCc1ccccc1:

- C-N: CCC[NH] + [CH2]c1ccccc1; 294
- C-H: CCCN[CH]c1ccccc1 + [H]; 335
- C-C: [CH2]C + [CH2]NCc1ccccc1; 341
- C-N: [CH2]CC + [NH]Cc1ccccc1; 348
- C-C: [CH3] + [CH2]CNCc1ccccc1; 375
- C-H: CC[CH]NCc1ccccc1 + [H]; 386
- N-H: CCC[N]Cc1ccccc1 + [H]; 395
- C-C: [CH2]NCCC + [c]1ccccc1; 398
- C-H: C[CH]CNCc1ccccc1 + [H]; 414
- C-H: [CH2]CCNCc1ccccc1 + [H]; 424
- C-H: CCCNCc1c[c]ccc1 + [H]; 470
- C-H: CCCNCc1[c]cccc1 + [H]; 471
- C-H: CCCNCc1cc[c]cc1 + [H]; 472